**Calculated deprotonation enthalpies (gas phase, 298.15 K, from a machine-learned potential, ±2 kJ/mol)**

COCS(=O)(=O)NCC(C)(C)C:

ion formed,atom,deprotonation enthalpy (kJ/mol)
COCS(=O)(=O)[N-]CC(C)(C)C,N,1437.2
CO[CH-]S(=O)(=O)NCC(C)(C)C,C,1541.8

CC(=O)OCCc1cccc(-c2ccccc2)c1:

ion formed,atom,deprotonation enthalpy (kJ/mol)
[CH2-]C(=O)OCCc1cccc(-c2ccccc2)c1,C,1530.9

CC(CC[N+](=O)[O-])OO:

ion formed,atom,deprotonation enthalpy (kJ/mol)
CC(C[CH-][N+](=O)[O-])OO,C,1429.9
CC(CC[N+](=O)[O-])O[O-],O,1497.2